Computed geometry of Clc1ncc(/C=C\c2cnccn2)cc1NNCBr, C12H11BrClN5 (gas phase, Å, at the energy minimum):

Rotational constants (GHz): 0.314, 0.217, 0.138

30
Clc1ncc(/C=C\c2cnccn2)cc1NNCBr C12H11BrClN5
H -0.7638 1.7781 2.9012
N -0.8471 1.4551 1.9483
H -1.7074 -3.5462 -1.2731
H -2.8364 1.1136 1.7377
N 1.2653 1.5499 -1.6471
H 2.5574 3.1073 -1.2206
C -2.9495 -1.1025 0.4350
C -1.7090 -2.6739 -0.6327
C 3.4051 1.2059 -0.6636
C -1.8226 -0.4687 0.9862
C 2.0824 -0.6091 -1.0071
N -2.9077 -2.1655 -0.3329
H 0.7961 -3.7993 -0.6117
Br -2.4050 3.7375 1.1652
C -0.5140 -2.1214 -0.1794
N -1.9635 0.6082 1.8569
H -0.8710 2.1483 -0.0058
C 1.9003 -2.0653 -0.8979
H 4.3465 1.6109 -0.3174
H 0.1983 -0.1815 -1.9741
C -0.5871 -1.0147 0.6666
C 0.7699 -2.7165 -0.5818
N 3.2495 -0.1162 -0.5780
C -0.8307 2.5135 1.0139
Cl -4.5170 -0.4514 0.7924
H 2.7944 -2.6441 -1.0904
C 1.1142 0.2321 -1.5735
C 2.4174 2.0359 -1.1739
H 0.0308 3.1499 1.1756
H 0.3044 -0.5697 1.0821